# Bond lengths and angles (calculated, gas phase, atoms numbered as in the SMILES, hydrogens last)

## C#CC[C@@H]1CC[C@@H](CC(C)=O)CC1

| bond | length (Å) |
| --- | --- |
| C1#C2 | 1.206 |
| C2-C3 | 1.462 |
| C3-C4 | 1.531 |
| C4-C5 | 1.525 |
| C5-C6 | 1.524 |
| C6-C7 | 1.527 |
| C7-C8 | 1.519 |
| C8-C9 | 1.515 |
| C9-C10 | 1.508 |
| C9=O11 | 1.211 |
| C7-C12 | 1.527 |
| C12-C13 | 1.524 |
| C13-C4 | 1.525 |
| C1-H14 | 1.062 |
| C3-H15 | 1.093 |
| C3-H16 | 1.092 |
| C4-H17 | 1.096 |
| C5-H18 | 1.092 |
| C5-H19 | 1.095 |
| C6-H20 | 1.090 |
| C6-H21 | 1.096 |
| C7-H22 | 1.094 |
| C8-H23 | 1.096 |
| C8-H24 | 1.095 |
| C10-H25 | 1.091 |
| C10-H26 | 1.085 |
| C10-H27 | 1.090 |
| C12-H28 | 1.096 |
| C12-H29 | 1.092 |
| C13-H30 | 1.096 |
| C13-H31 | 1.091 |

| angle | value (degrees) |
| --- | --- |
| C1-C2-C3 | 178.7 |
| C2-C3-C4 | 113.2 |
| C3-C4-C5 | 110.3 |
| C3-C4-C13 | 111.6 |
| C5-C4-C13 | 110.2 |
| C4-C5-C6 | 111.7 |
| C5-C6-C7 | 111.5 |
| C6-C7-C8 | 111.6 |
| C6-C7-C12 | 109.9 |
| C8-C7-C12 | 110.8 |
| C7-C8-C9 | 114.9 |
| C8-C9-C10 | 116.0 |
| C8-C9-O11 | 122.3 |
| C10-C9-O11 | 121.7 |

## CC(=O)NC[C@H](N)CC=O

| bond | length (Å) |
| --- | --- |
| C1-C2 | 1.509 |
| C2=O3 | 1.220 |
| C2-N4 | 1.360 |
| N4-C5 | 1.446 |
| C5-C6 | 1.524 |
| C6-N7 | 1.464 |
| C6-C8 | 1.518 |
| C8-C9 | 1.500 |
| C9=O10 | 1.210 |
| C1-H11 | 1.088 |
| C1-H12 | 1.087 |
| C1-H13 | 1.088 |
| N4-H14 | 1.005 |
| C5-H15 | 1.088 |
| C5-H16 | 1.092 |
| C6-H17 | 1.097 |
| N7-H18 | 1.013 |
| N7-H19 | 1.013 |
| C8-H20 | 1.095 |
| C8-H21 | 1.094 |
| C9-H22 | 1.104 |

| angle | value (degrees) |
| --- | --- |
| C1-C2-O3 | 121.8 |
| C1-C2-N4 | 115.4 |
| O3-C2-N4 | 122.9 |
| C2-N4-C5 | 121.8 |
| N4-C5-C6 | 112.3 |
| C5-C6-N7 | 108.3 |
| C5-C6-C8 | 110.9 |
| N7-C6-C8 | 109.7 |
| C6-C8-C9 | 114.4 |
| C8-C9-O10 | 124.7 |

## C=C[C@H]1C[C@@H](C#N)c2nsnc21

| bond | length (Å) |
| --- | --- |
| C1=C2 | 1.331 |
| C2-C3 | 1.495 |
| C3-C4 | 1.555 |
| C4-C5 | 1.558 |
| C5-C6 | 1.460 |
| C6#N7 | 1.156 |
| C5-C8 | 1.504 |
| C8:N9 | 1.313 |
| N9:S10 | 1.639 |
| S10:N11 | 1.639 |
| N11:C12 | 1.316 |
| C12-C3 | 1.503 |
| C12:C8 | 1.411 |
| C1-H13 | 1.080 |
| C1-H14 | 1.082 |
| C2-H15 | 1.085 |
| C3-H16 | 1.094 |
| C4-H17 | 1.087 |
| C4-H18 | 1.090 |
| C5-H19 | 1.092 |

| angle | value (degrees) |
| --- | --- |
| C1-C2-C3 | 123.9 |
| C2-C3-C4 | 113.0 |
| C2-C3-C12 | 115.1 |
| C4-C3-C12 | 100.6 |
| C3-C4-C5 | 107.2 |
| C4-C5-C6 | 112.8 |
| C4-C5-C8 | 101.1 |
| C6-C5-C8 | 114.9 |
| C5-C6-N7 | 178.3 |
| C5-C8-N9 | 134.0 |
| C5-C8-C12 | 110.7 |
| N9-C8-C12 | 115.2 |
| C8-N9-S10 | 105.1 |
| N9-S10-N11 | 99.9 |

## O=C(Nc1ccccn1)[C@H]1CCS[C@H]2CSCCC[C@H]2C1

| bond | length (Å) |
| --- | --- |
| O1=C2 | 1.216 |
| C2-N3 | 1.372 |
| N3-C4 | 1.398 |
| C4:C5 | 1.397 |
| C5:C6 | 1.386 |
| C6:C7 | 1.390 |
| C7:C8 | 1.386 |
| C8:N9 | 1.334 |
| C2-C10 | 1.521 |
| C10-C11 | 1.527 |
| C11-C12 | 1.520 |
| C12-S13 | 1.811 |
| S13-C14 | 1.821 |
| C14-C15 | 1.527 |
| C15-S16 | 1.807 |
| S16-C17 | 1.808 |
| C17-C18 | 1.520 |
| C18-C19 | 1.529 |
| C19-C20 | 1.537 |
| C20-C21 | 1.531 |
| N9:C4 | 1.333 |
| C21-C10 | 1.546 |
| C20-C14 | 1.537 |
| N3-H22 | 1.007 |
| C5-H23 | 1.076 |
| C6-H24 | 1.081 |
| C7-H25 | 1.079 |
| C8-H26 | 1.082 |
| C10-H27 | 1.096 |
| C11-H28 | 1.090 |
| C11-H29 | 1.092 |
| C12-H30 | 1.092 |
| C12-H31 | 1.090 |
| C14-H32 | 1.092 |
| C15-H33 | 1.092 |
| C15-H34 | 1.088 |
| C17-H35 | 1.090 |
| C17-H36 | 1.092 |
| C18-H37 | 1.093 |
| C18-H38 | 1.093 |
| C19-H39 | 1.092 |
| C19-H40 | 1.094 |
| C20-H41 | 1.096 |
| C21-H42 | 1.092 |
| C21-H43 | 1.093 |

| angle | value (degrees) |
| --- | --- |
| O1-C2-N3 | 123.6 |
| O1-C2-C10 | 123.1 |
| N3-C2-C10 | 113.3 |
| C2-N3-C4 | 129.0 |
| N3-C4-C5 | 123.7 |
| N3-C4-N9 | 112.5 |
| C5-C4-N9 | 123.8 |
| C4-C5-C6 | 117.3 |
| C5-C6-C7 | 119.9 |
| C6-C7-C8 | 117.9 |
| C7-C8-N9 | 123.5 |
| C8-N9-C4 | 117.6 |
| C2-C10-C11 | 109.1 |
| C2-C10-C21 | 108.5 |